Computed bond strengths (gas phase, 298.15 K, ±2 kJ/mol):

C=CCCC(=O)C(=O)Cc1ccc(N)cc1:

| bond | radicals formed | bond dissociation enthalpy (kJ/mol) |
| --- | --- | --- |
| C-H | C=CCCC(=O)C(=O)Cc1[c]cc(N)cc1 + [H] (hydrogen atom) | 475 |
| C-H | C=CCCC(=O)C(=O)Cc1c[c]c(N)cc1 + [H] (hydrogen atom) | 474 |
| C-H | [CH]=CCCC(=O)C(=O)Cc1ccc(N)cc1 + [H] (hydrogen atom) | 466 |
| C-H | C=[C]CCC(=O)C(=O)Cc1ccc(N)cc1 + [H] (hydrogen atom) | 453 |
| C-N | C=CCCC(=O)C(=O)Cc1cc[c]cc1 + [NH2] (amino radical) | 438 |
| C-C | [CH]=C (vinyl radical) + [CH2]CC(=O)C(=O)Cc1ccc(N)cc1 | 425 |
| C-C | [CH2]C(=O)C(=O)CCC=C + Nc1cc[c]cc1 | 411 |
| C-H | C=CC[CH]C(=O)C(=O)Cc1ccc(N)cc1 + [H] (hydrogen atom) | 384 |
| N-H | C=CCCC(=O)C(=O)Cc1ccc([NH])cc1 + [H] (hydrogen atom) | 380 |
| C-H | C=C[CH]CC(=O)C(=O)Cc1ccc(N)cc1 + [H] (hydrogen atom) | 356 |
| C-C | [CH2]CC=C + Nc1ccc(CC(=O)[C]=O)cc1 | 355 |
| C-H | C=CCCC(=O)C(=O)[CH]c1ccc(N)cc1 + [H] (hydrogen atom) | 340 |
| C-C | C=CCC[C]=O + Nc1ccc(C[C]=O)cc1 | 316 |
| C-C | C=CCCC(=O)[C]=O + [CH2]c1ccc(N)cc1 | 304 |
| C-C | [CH2]C=C (allyl radical) + [CH2]C(=O)C(=O)Cc1ccc(N)cc1 | 291 |

C=CCCC(=O)C(C)=O:

| bond | radicals formed | bond dissociation enthalpy (kJ/mol) |
| --- | --- | --- |
| C-H | [CH]=CCCC(=O)C(C)=O + [H] (hydrogen atom) | 465 |
| C-H | C=[C]CCC(=O)C(C)=O + [H] (hydrogen atom) | 451 |
| C-C | [CH]=C (vinyl radical) + [CH2]CC(=O)C(C)=O | 419 |
| C-H | [CH2]C(=O)C(=O)CCC=C + [H] (hydrogen atom) | 398 |
| C-H | C=CC[CH]C(=O)C(C)=O + [H] (hydrogen atom) | 378 |
| C-H | C=C[CH]CC(=O)C(C)=O + [H] (hydrogen atom) | 356 |
| C-C | C=CCCC(=O)[C]=O + [CH3] (methyl radical) | 354 |
| C-C | [CH2]CC=C + CC(=O)[C]=O | 353 |
| C-C | C=CCC[C]=O + C[C]=O (acetyl radical) | 307 |
| C-C | [CH2]C=C (allyl radical) + [CH2]C(=O)C(C)=O | 284 |

CC#CCC(=O)C(=O)CCCO:

| bond | radicals formed | bond dissociation enthalpy (kJ/mol) |
| --- | --- | --- |
| C-C | [CH3] (methyl radical) + [C]#CCC(=O)C(=O)CCCO | 526 |
| C-C | [C]#CC + [CH2]C(=O)C(=O)CCCO | 486 |
| O-H | CC#CCC(=O)C(=O)CCC[O] + [H] (hydrogen atom) | 441 |
| C-H | CC#CCC(=O)C(=O)C[CH]CO + [H] (hydrogen atom) | 411 |
| C-O | [CH2]CCC(=O)C(=O)CC#CC + [OH] (hydroxyl radical) | 400 |
| C-H | CC#CCC(=O)C(=O)CC[CH]O + [H] (hydrogen atom) | 394 |
| C-H | [CH2]C#CCC(=O)C(=O)CCCO + [H] (hydrogen atom) | 381 |
| C-H | CC#CCC(=O)C(=O)[CH]CCO + [H] (hydrogen atom) | 379 |
| C-C | [CH2]CC(=O)C(=O)CC#CC + [CH2]O | 369 |
| C-C | CC#CCC(=O)[C]=O + [CH2]CCO | 353 |
| C-C | [CH2]C(=O)C(=O)CC#CC + [CH2]CO | 351 |
| C-H | CC#C[CH]C(=O)C(=O)CCCO + [H] (hydrogen atom) | 340 |
| C-C | CC#CC[C]=O + O=[C]CCCO | 311 |
| C-C | [CH2]C#CC + O=[C]C(=O)CCCO | 297 |

CC#CCC(=O)C(=O)COC(C)=O:

| bond | radicals formed | bond dissociation enthalpy (kJ/mol) |
| --- | --- | --- |
| C-C | [CH3] (methyl radical) + [C]#CCC(=O)C(=O)COC(C)=O | 529 |
| C-C | [C]#CC + [CH2]C(=O)C(=O)COC(C)=O | 483 |
| C-O | CC#CCC(=O)C(=O)C[O] + C[C]=O (acetyl radical) | 429 |
| C-H | [CH2]C(=O)OCC(=O)C(=O)CC#CC + [H] (hydrogen atom) | 413 |
| C-C | CC#CCC(=O)C(=O)CO[C]=O + [CH3] (methyl radical) | 404 |
| C-H | [CH2]C#CCC(=O)C(=O)COC(C)=O + [H] (hydrogen atom) | 384 |
| C-H | CC#CCC(=O)C(=O)[CH]OC(C)=O + [H] (hydrogen atom) | 370 |
| C-H | CC#C[CH]C(=O)C(=O)COC(C)=O + [H] (hydrogen atom) | 342 |
| C-C | CC#CCC(=O)[C]=O + [CH2]OC(C)=O | 336 |
| C-O | [CH2]C(=O)C(=O)CC#CC + CC([O])=O | 333 |
| C-C | CC#CC[C]=O + CC(=O)OC[C]=O | 311 |
| C-C | [CH2]C#CC + CC(=O)OCC(=O)[C]=O | 301 |

CC(=O)C(=O)CBr:

| bond | radicals formed | bond dissociation enthalpy (kJ/mol) |
| --- | --- | --- |
| C-H | [CH2]C(=O)C(=O)CBr + [H] (hydrogen atom) | 399 |
| C-H | CC(=O)C(=O)[CH]Br + [H] (hydrogen atom) | 375 |
| C-C | [CH3] (methyl radical) + O=[C]C(=O)CBr | 351 |
| C-C | CC(=O)[C]=O + [CH2]Br | 337 |
| C-C | C[C]=O (acetyl radical) + O=[C]CBr | 302 |
| C-Br | [CH2]C(=O)C(C)=O + [Br] (bromine atom) | 253 |

CC(=O)C(=O)CC(C)C:

| bond | radicals formed | bond dissociation enthalpy (kJ/mol) |
| --- | --- | --- |
| C-H | [CH2]C(C)CC(=O)C(C)=O + [H] (hydrogen atom) | 426 |
| C-H | C[C](C)CC(=O)C(C)=O + [H] (hydrogen atom) | 402 |
| C-H | [CH2]C(=O)C(=O)CC(C)C + [H] (hydrogen atom) | 398 |
| C-H | CC(=O)C(=O)[CH]C(C)C + [H] (hydrogen atom) | 377 |
| C-C | C[CH]CC(=O)C(C)=O + [CH3] (methyl radical) | 367 |
| C-C | [CH3] (methyl radical) + CC(C)CC(=O)[C]=O | 353 |
| C-C | CC(=O)[C]=O + [CH2]C(C)C | 353 |
| C-C | [CH2]C(=O)C(C)=O + C[CH]C (isopropyl radical) | 339 |
| C-C | C[C]=O (acetyl radical) + CC(C)C[C]=O | 307 |